## Acidities (computed, gas phase, 298.15 K, from a machine-learned potential, ±2 kJ/mol)

### COCCS(C)=O

{"ion_formed": "COC[CH-]S(C)=O", "atom": "C", "deprotonation_enthalpy_kj_per_mol": 1541.9}
{"ion_formed": "[CH2-]S(=O)CCOC", "atom": "C", "deprotonation_enthalpy_kj_per_mol": 1563.7}

### CC(C)(C)CC(C)(C)S

{"ion_formed": "CC(C)(C)CC(C)(C)[S-]", "atom": "S", "deprotonation_enthalpy_kj_per_mol": 1464.2}

### COc1cncc(S)c1

{"ion_formed": "COc1cncc([S-])c1", "atom": "S", "deprotonation_enthalpy_kj_per_mol": 1397.4}

### O=C(C=CCO)CCO

{"ion_formed": "O=C(C=CCO)[CH-]CO", "atom": "C", "deprotonation_enthalpy_kj_per_mol": 1438.8}
{"ion_formed": "O=C(C=CC[O-])CCO", "atom": "O", "deprotonation_enthalpy_kj_per_mol": 1511.7}
{"ion_formed": "O=C(C=CCO)CC[O-]", "atom": "O", "deprotonation_enthalpy_kj_per_mol": 1525.1}

### C#CC=C(C)C(C)=O

{"ion_formed": "C#CC=C(C)C([CH2-])=O", "atom": "C", "deprotonation_enthalpy_kj_per_mol": 1505.3}
{"ion_formed": "[C-]#CC=C(C)C(C)=O", "atom": "C", "deprotonation_enthalpy_kj_per_mol": 1516.4}